Geometry, computed (isolated molecules, Å, at the energy minimum):

44
C16H21FN2O3S
H -4.3548 -2.0030 -0.3680
H 1.1458 1.6591 0.5209
N 2.2275 0.3782 -0.7979
C 0.8939 2.1418 -1.5453
H 1.9621 -0.4698 2.9444
C 1.0227 1.1172 -0.4318
C 0.4024 -2.0877 0.3277
H -1.1754 1.7249 0.9610
C -4.5159 -0.9303 -0.2857
C -3.2594 -0.2221 -0.7330
H -0.3198 3.8592 -2.0456
H 1.2150 -1.9002 -0.3806
H 0.6393 1.5924 -2.4590
C 3.1311 1.3268 -1.4987
N -2.6698 0.5671 0.2012
C 1.9236 -3.8143 3.2224
C -0.2140 3.1298 -1.2414
H -5.3216 -0.6627 -0.9650
C -0.1035 -0.7339 0.7793
H -0.3994 -2.5509 -0.2541
C 0.8328 -2.9725 1.4380
H 2.5468 3.1414 -2.5921
H -3.0248 0.5237 1.1384
C 1.8637 -2.7240 2.4218
O 1.0009 -4.7439 2.8229
H -1.8311 1.9159 -1.9985
C 0.3769 -4.1956 1.7706
S 2.9121 -1.3232 2.5360
C -0.2624 0.2933 -0.3171
C 2.3310 2.6302 -1.6557
O -2.8154 -0.3573 -1.8629
H 2.5260 -4.0721 4.0721
H 0.0356 3.6864 -0.3322
H -2.3265 3.0503 -0.7489
C -1.4059 1.2659 -0.0024
F -0.5618 -4.9446 1.2396
H 2.6793 -0.0172 0.0164
C -1.5297 2.3708 -1.0546
H 4.0561 1.4817 -0.9427
H 3.3958 0.9172 -2.4736
H -0.4422 -0.2079 -1.2689
H 2.5458 3.3181 -0.8347
O -0.3246 -0.4705 1.9442
H -4.8081 -0.6874 0.7334
SMILES: CC(=O)N[C@@H]1CC[C@H]2CCN[C@@H]2[C@H]1C(=O)Cc1c(S)coc1F